## Computed vibrations (gas phase, harmonic)

### C[C@@H](O)[C@H](O)S, C3H8O2S

Harmonic vibrations (cm^-1): 103, 210, 240, 273, 276, 316, 351, 396, 445, 486, 669, 709, 852, 938, 953, 1014, 1085, 1112, 1162, 1217, 1311, 1330, 1353, 1400, 1412, 1435, 1501, 1506, 2694, 3040, 3045, 3094, 3125, 3140, 3797, 3839
Zero-point energy: 71.2 kcal/mol
Entropy at 298.15 K (vibrations below 60 cm^-1 counted as 60): 352.6 J/(mol K)
Rotational constants (GHz): 4.497, 1.944, 1.730

### Oc1nc(Cc2ccccc2)c[nH]1, C10H10N2O

Harmonic vibrations (cm^-1): 27, 36, 64, 190, 213, 262, 314, 335, 393, 411, 456, 464, 484, 590, 628, 642, 677, 711, 712, 743, 750, 790, 838, 860, 931, 949, 987, 1002, 1004, 1019, 1036, 1050, 1099, 1099, 1171, 1196, 1197, 1199, 1226, 1258, 1271, 1333, 1361, 1368, 1396, 1487, 1490, 1534, 1584, 1621, 1630, 1633, 1655, 3040, 3079, 3171, 3172, 3186, 3195, 3206, 3288, 3690, 3826
Zero-point energy: 116.1 kcal/mol
Entropy at 298.15 K (vibrations below 60 cm^-1 counted as 60): 431.0 J/(mol K)
Rotational constants (GHz): 2.529, 0.378, 0.372

### CC(=O)[C@@H]1OC[C@@H]2CO[C@@H]2[C@]1(Cl)C(F)F, C9H11ClF2O3

Harmonic vibrations (cm^-1): 57, 86, 109, 131, 152, 161, 176, 189, 208, 230, 256, 287, 296, 385, 390, 404, 425, 494, 538, 564, 574, 622, 692, 782, 818, 847, 893, 900, 940, 975, 992, 1008, 1036, 1041, 1058, 1079, 1106, 1129, 1132, 1154, 1175, 1179, 1220, 1240, 1270, 1283, 1310, 1329, 1348, 1350, 1368, 1382, 1395, 1398, 1411, 1424, 1471, 1477, 1510, 1522, 1773, 3041, 3043, 3052, 3053, 3081, 3107, 3110, 3122, 3130, 3130, 3171
Zero-point energy: 124.7 kcal/mol
Entropy at 298.15 K (vibrations below 60 cm^-1 counted as 60): 485.3 J/(mol K)
Rotational constants (GHz): 0.638, 0.612, 0.491

### CC(=O)[C@@H]1OC[C@@H]2CO[C@H]2[C@@]1(Cl)C(F)F, C9H11ClF2O3

Harmonic vibrations (cm^-1): 65, 70, 91, 122, 141, 151, 159, 192, 204, 215, 240, 287, 312, 321, 379, 416, 465, 479, 504, 542, 572, 580, 670, 725, 826, 842, 895, 929, 940, 961, 983, 995, 1042, 1053, 1061, 1077, 1113, 1115, 1145, 1169, 1180, 1189, 1224, 1257, 1278, 1288, 1309, 1319, 1336, 1377, 1381, 1394, 1396, 1400, 1433, 1454, 1465, 1475, 1518, 1524, 1775, 3020, 3039, 3039, 3048, 3055, 3106, 3124, 3129, 3132, 3145, 3172
Zero-point energy: 124.4 kcal/mol
Entropy at 298.15 K (vibrations below 60 cm^-1 counted as 60): 493.7 J/(mol K)
Rotational constants (GHz): 0.728, 0.534, 0.421

### O=C[C@@H](/C=C/B(O)O)CF, C5H8BFO3

Harmonic vibrations (cm^-1): 25, 55, 73, 103, 127, 139, 176, 297, 303, 328, 426, 487, 510, 514, 565, 649, 692, 831, 844, 866, 928, 1011, 1017, 1031, 1044, 1077, 1134, 1153, 1218, 1277, 1284, 1332, 1340, 1395, 1410, 1434, 1435, 1518, 1683, 1773, 2945, 3037, 3077, 3116, 3136, 3143, 3865, 3898
Zero-point energy: 85.4 kcal/mol
Entropy at 298.15 K (vibrations below 60 cm^-1 counted as 60): 441.7 J/(mol K)
Rotational constants (GHz): 2.036, 0.588, 0.515

### C/C(=C/c1ccc(C)cc1)S(C)(=O)=O, C11H14O2S

Harmonic vibrations (cm^-1): 1, 30, 59, 71, 106, 161, 181, 186, 216, 231, 280, 301, 330, 338, 377, 396, 417, 462, 498, 514, 553, 591, 624, 655, 726, 768, 790, 825, 861, 865, 893, 972, 977, 979, 997, 1008, 1023, 1042, 1064, 1072, 1131, 1144, 1178, 1209, 1236, 1251, 1311, 1342, 1351, 1357, 1366, 1418, 1421, 1440, 1456, 1464, 1477, 1495, 1497, 1500, 1552, 1612, 1661, 1685, 3040, 3049, 3063, 3107, 3122, 3124, 3130, 3140, 3165, 3169, 3177, 3186, 3186, 3222
Zero-point energy: 142.8 kcal/mol
Entropy at 298.15 K (vibrations below 60 cm^-1 counted as 60): 505.0 J/(mol K)
Rotational constants (GHz): 1.376, 0.352, 0.316